Calculated bond strengths of C=CC=CC(=O)S(C)=O (isolated molecules, 298.15 K, some bonds left out, from a machine-learned potential, ±0.5 kcal/mol)

bond: radicals formed, bond dissociation enthalpy (kcal/mol)
C-C: [CH]=C + [CH]=CC(=O)S(C)=O, 117.3
C-S: C=CC=C[C]=O + C[S]=O, 44.8
C-S: C=CC=CC(=O)[S]=O + [CH3], 52.5
C-H: [CH]=CC=CC(=O)S(C)=O + [H], 112.2
C-H: C=[C]C=CC(=O)S(C)=O + [H], 96.6
C-H: C=C[C]=CC(=O)S(C)=O + [H], 103.7
C-H: C=CC=[C]C(=O)S(C)=O + [H], 109.6
C-H: [CH2]S(=O)C(=O)C=CC=C + [H], 100.4